# Conformers (computed, isolated molecules, atoms numbered as in the SMILES, hydrogens last, from a machine-learned potential, ±0.1 kcal/mol)

## CCn1c(C)cc(C(=O)c2occc2C(=O)OC)c1[Si](C)(C)C

conformer: shape | energy above the lowest (kcal/mol)
1: C1-C2-N3-C4 -94°; C6-C7-C8-O9 154°; C7-C8-C10-O11 142°; C13-C14-C15-O16 -35°; C14-C15-O17-C18 172° | 0.00
2: C1-C2-N3-C4 91°; C6-C7-C8-O9 -174°; C7-C8-C10-O11 -45°; C13-C14-C15-O16 -26°; C14-C15-O17-C18 177° | 1.03
3: C1-C2-N3-C4 -95°; C6-C7-C8-O9 157°; C7-C8-C10-O11 134°; C13-C14-C15-O16 158°; C14-C15-O17-C18 178° | 1.25
4: C1-C2-N3-C4 -83°; C6-C7-C8-O9 -159°; C7-C8-C10-O11 -133°; C13-C14-C15-O16 -157°; C14-C15-O17-C18 -178° | 1.58

## CC(=O)C[Si](C)(C)[C@H]1C[C@H](Cc2nnc(Br)o2)[C@H]2CCC[C@H]2N1

1: C1-C2-C4-Si5 -96°; C2-C4-Si5-C6 69°; C4-Si5-C8-C9 -163°; C9-C10-C11-C12 52°; C10-C11-C12-N13 -112°; Si5 on C8 equatorial; C11 on C10 axial; C19 on C18 axial; C21 on C22 equatorial; hydrogen bond N23-H···O3 2.20 Å | 0.00
2: C1-C2-C4-Si5 -96°; C2-C4-Si5-C6 71°; C4-Si5-C8-C9 -172°; C9-C10-C11-C12 70°; C10-C11-C12-N13 6°; hydrogen bond N23-H···O3 2.22 Å | 1.84
3: C1-C2-C4-Si5 93°; C2-C4-Si5-C6 -178°; C4-Si5-C8-C9 172°; C9-C10-C11-C12 69°; C10-C11-C12-N13 6°; hydrogen bond N23-H···O3 2.12 Å | 2.40
4: C1-C2-C4-Si5 -95°; C2-C4-Si5-C6 44°; C4-Si5-C8-C9 76°; C9-C10-C11-C12 177°; C10-C11-C12-N13 115°; Si5 on C8 equatorial; C11 on C10 axial; C19 on C18 axial; C21 on C22 equatorial | 2.45
5: C1-C2-C4-Si5 -100°; C2-C4-Si5-C6 53°; C4-Si5-C8-C9 -174°; C9-C10-C11-C12 53°; C10-C11-C12-N13 -115°; Si5 on C8 equatorial; C11 on C10 axial; C19 on C18 axial; C21 on C22 equatorial | 2.80

## CC(=O)C[Si](C)(C)[C@H]1C[C@H](Cc2nnc(Br)o2)[C@H]2CCC[C@@H]2N1

1: C1-C2-C4-Si5 116°; C2-C4-Si5-C6 67°; C4-Si5-C8-C9 66°; C9-C10-C11-C12 62°; C10-C11-C12-N13 -105°; Si5 on C8 axial; C11 on C10 equatorial; C19 on C18 equatorial; C21 on C22 equatorial | 0.00
2: C1-C2-C4-Si5 -92°; C2-C4-Si5-C6 70°; C4-Si5-C8-C9 82°; C9-C10-C11-C12 67°; C10-C11-C12-N13 24°; Si5 on C8 axial; C11 on C10 equatorial; C19 on C18 equatorial; C21 on C22 equatorial | 0.52
3: C1-C2-C4-Si5 -171°; C2-C4-Si5-C6 -176°; C4-Si5-C8-C9 -37°; C9-C10-C11-C12 73°; C10-C11-C12-N13 97°; Si5 on C8 axial; C11 on C10 equatorial; C19 on C18 equatorial; C21 on C22 equatorial | 0.96
4: C1-C2-C4-Si5 -100°; C2-C4-Si5-C6 64°; C4-Si5-C8-C9 -165°; C9-C10-C11-C12 63°; C10-C11-C12-N13 -108°; hydrogen bond N23-H···O3 2.25 Å | 2.38
5: C1-C2-C4-Si5 -101°; C2-C4-Si5-C6 -174°; C4-Si5-C8-C9 -166°; C9-C10-C11-C12 -177°; C10-C11-C12-N13 -81°; hydrogen bond N23-H···O3 2.26 Å | 2.97

## CC(=O)C[Si](C)(C)[C@H]1C[C@H](Cc2nnc(Br)o2)[C@@H]2CCC[C@H]2N1

1: C1-C2-C4-Si5 -93°; C2-C4-Si5-C6 73°; C4-Si5-C8-C9 -180°; C9-C10-C11-C12 -43°; C10-C11-C12-N13 91°; Si5 on C8 equatorial; C11 on C10 axial; C19 on C18 equatorial; C21 on C22 equatorial | 0.00
2: C1-C2-C4-Si5 -99°; C2-C4-Si5-C6 66°; C4-Si5-C8-C9 -164°; C9-C10-C11-C12 160°; C10-C11-C12-N13 -34°; Si5 on C8 equatorial; C11 on C10 axial; C19 on C18 equatorial; C21 on C22 equatorial; hydrogen bond N23-H···O3 2.22 Å | 0.37
3: C1-C2-C4-Si5 152°; C2-C4-Si5-C6 -172°; C4-Si5-C8-C9 89°; C9-C10-C11-C12 48°; C10-C11-C12-N13 -122°; Si5 on C8 equatorial; C11 on C10 axial; C19 on C18 equatorial; C21 on C22 equatorial | 0.45
4: C1-C2-C4-Si5 -99°; C2-C4-Si5-C6 61°; C4-Si5-C8-C9 -57°; C9-C10-C11-C12 49°; C10-C11-C12-N13 -111°; Si5 on C8 equatorial; C11 on C10 axial; C19 on C18 equatorial; C21 on C22 equatorial | 1.13
5: C1-C2-C4-Si5 93°; C2-C4-Si5-C6 166°; C4-Si5-C8-C9 63°; C9-C10-C11-C12 167°; C10-C11-C12-N13 134°; Si5 on C8 equatorial; C11 on C10 axial; C19 on C18 equatorial; C21 on C22 equatorial | 1.25

## CC(=O)C[Si](C)(C)[C@H]1C[C@@H](Cc2nnc(Br)o2)[C@H]2CCC[C@H]2N1

1: C1-C2-C4-Si5 97°; C2-C4-Si5-C6 174°; C4-Si5-C8-C9 -88°; C9-C10-C11-C12 -173°; C10-C11-C12-N13 30°; Si5 on C8 equatorial; C11 on C10 equatorial; C19 on C18 axial; C21 on C22 equatorial; hydrogen bond N23-H···O3 2.23 Å | 0.00
2: C1-C2-C4-Si5 -108°; C2-C4-Si5-C6 170°; C4-Si5-C8-C9 -75°; C9-C10-C11-C12 -178°; C10-C11-C12-N13 -112°; Si5 on C8 equatorial; C11 on C10 equatorial; C19 on C18 axial; C21 on C22 equatorial | 0.05
3: C1-C2-C4-Si5 -102°; C2-C4-Si5-C6 54°; C4-Si5-C8-C9 -63°; C9-C10-C11-C12 -178°; C10-C11-C12-N13 -113°; Si5 on C8 equatorial; C11 on C10 equatorial; C19 on C18 axial; C21 on C22 equatorial | 1.29
4: C1-C2-C4-Si5 95°; C2-C4-Si5-C6 172°; C4-Si5-C8-C9 60°; C9-C10-C11-C12 -172°; C10-C11-C12-N13 14°; Si5 on C8 equatorial; C11 on C10 equatorial; C19 on C18 axial; C21 on C22 equatorial | 1.70
5: C1-C2-C4-Si5 99°; C2-C4-Si5-C6 66°; C4-Si5-C8-C9 72°; C9-C10-C11-C12 -171°; C10-C11-C12-N13 14°; Si5 on C8 equatorial; C11 on C10 equatorial; C19 on C18 axial; C21 on C22 equatorial | 2.02